Calculated heats of reaction (isolated molecules, 298.15 K, machine-learned potential, ±0.8 kcal/mol)

{"reaction": "COC(=O)c1cccnc1OC + water, O → methanol, CO + COc1ncccc1C(=O)O", "type": "hydrolysis of the C(=O)-O bond", "reaction_enthalpy_kcal_per_mol": 2.9}
{"reaction": "COC(=O)c1cccnc1OC + chlorine, ClCl → COC(=O)c1cccnc1OCCl + hydrogen chloride, Cl", "type": "chlorination of a saturated carbon", "reaction_enthalpy_kcal_per_mol": -29.2}
{"reaction": "COC(=O)c1cccnc1OC + nitric acid, O[N+](=O)[O-] → COC(=O)c1ccc([N+](=O)[O-])nc1OC + water, O", "type": "nitration of the aromatic ring with nitric acid", "reaction_enthalpy_kcal_per_mol": -28.4}
{"reaction": "COC(=O)c1cccnc1OC + methane, C → methyl formate, COC=O + COc1ncccc1C", "type": "exchange of groups with methane", "reaction_enthalpy_kcal_per_mol": 4.7}
{"reaction": "COC(=O)c1cccnc1OC + chlorine, ClCl → COC(=O)c1cc(Cl)cnc1OC + hydrogen chloride, Cl", "type": "chlorination of the aromatic ring", "reaction_enthalpy_kcal_per_mol": -27.5}
{"reaction": "COC(=O)c1cccnc1OC + chlorine, ClCl → COc1ncccc1C(=O)OCCl + hydrogen chloride, Cl", "type": "chlorination of a saturated carbon", "reaction_enthalpy_kcal_per_mol": -28.2}
{"reaction": "COC(=O)c1cccnc1OC + nitric acid, O[N+](=O)[O-] → COC(=O)c1c([N+](=O)[O-])ccnc1OC + water, O", "type": "nitration of the aromatic ring with nitric acid", "reaction_enthalpy_kcal_per_mol": -24.3}
{"reaction": "COC(=O)c1cccnc1OC + chlorine, ClCl → COC(=O)c1ccc(Cl)nc1OC + hydrogen chloride, Cl", "type": "chlorination of the aromatic ring", "reaction_enthalpy_kcal_per_mol": -30.9}